Deprotonation enthalpies, calculated (gas phase, 298.15 K, machine-learned potential, ±2 kJ/mol):

C#CC(C)CC=O

| ion formed | atom | deprotonation enthalpy (kJ/mol) |
| --- | --- | --- |
| C#CC(C)[CH-]C=O | C | 1500.7 |
| [C-]#CC(C)CC=O | C | 1559.6 |

CSC(C(N)=O)c1ccccc1

| ion formed | atom | deprotonation enthalpy (kJ/mol) |
| --- | --- | --- |
| CS[C-](C(N)=O)c1ccccc1 | C | 1453.0 |
| CSC(C([NH-])=O)c1ccccc1 | N | 1472.0 |

N#CCCCCCS

| ion formed | atom | deprotonation enthalpy (kJ/mol) |
| --- | --- | --- |
| N#CCCCCC[S-] | S | 1443.4 |
| N#C[CH-]CCCCS | C | 1548.5 |

NCc1cc(N)oc1C(F)(F)F

| ion formed | atom | deprotonation enthalpy (kJ/mol) |
| --- | --- | --- |
| [NH-]c1cc(CN)c(C(F)(F)F)o1 | N | 1459.1 |
| [NH-]Cc1cc(N)oc1C(F)(F)F | N | 1620.9 |

NC(=O)c1nccc(C2CC2)n1

| ion formed | atom | deprotonation enthalpy (kJ/mol) |
| --- | --- | --- |
| [NH-]C(=O)c1nccc(C2CC2)n1 | N | 1507.9 |

O=C(O)c1ncns1

| ion formed | atom | deprotonation enthalpy (kJ/mol) |
| --- | --- | --- |
| O=C([O-])c1ncns1 | O | 1371.2 |

CSC1CCCC(C(C)=O)O1

| ion formed | atom | deprotonation enthalpy (kJ/mol) |
| --- | --- | --- |
| [CH2-]C(=O)C1CCCC(SC)O1 | C | 1520.6 |
| CSC1CCC[C-](C(C)=O)O1 | C | 1521.1 |

COC(=O)C1CC1(C)N

| ion formed | atom | deprotonation enthalpy (kJ/mol) |
| --- | --- | --- |
| COC(=O)[C-]1CC1(C)N | C | 1593.5 |

C=CC1CC(=O)N(N(C)C)C1

| ion formed | atom | deprotonation enthalpy (kJ/mol) |
| --- | --- | --- |
| C=CC1[CH-]C(=O)N(N(C)C)C1 | C | 1539.6 |

C=CC=C(C(=O)c1ccc(N)cc1)C(C)C

| ion formed | atom | deprotonation enthalpy (kJ/mol) |
| --- | --- | --- |
| C=CC=C(C(=O)c1ccc([NH-])cc1)C(C)C | N | 1454.4 |